## Tautomers, computed (gas phase, 298.15 K, ±0.5 kcal/mol)

tautomer A	tautomer B	ΔH (A to B) (kcal/mol)	ΔG (A to B) (kcal/mol)	B at equilibrium (%)
Nc1cccc(CC=O)c1	Nc1cccc(C=CO)c1	5.3	6.1	<1